**Calculated dissociation curves of C#CC(C)(O)O and CBr, H···Br (isolated molecules, molecules kept rigid in the shapes that they have in contact, zero with the same shapes far apart, ±0.4 kJ/mol)**

distance (Å): energy (kJ/mol)
2.30: -14
2.50: -22
2.70: -24
2.90: -23
3.10: -20
3.40: -16
3.70: -12
4.20: -7
4.70: -4
5.70: -2
6.70: -1
8.70: 0